Computed conformers (gas phase, atoms numbered as in the SMILES, hydrogens last, ±0.1 kcal/mol)

CC(=O)C[C@H](F)c1ccc([N+](=O)[O-])cc1

conformer	shape	ΔE (kcal/mol)
1	C1-C2-C4-C5 -165°; C2-C4-C5-F6 -165°; C4-C5-C7-C8 -94°; C9-C10-N11-O12 1°	0.00
2	C1-C2-C4-C5 112°; C2-C4-C5-F6 -64°; C4-C5-C7-C8 -83°; C9-C10-N11-O12 -178°	0.83

CC(=O)C[C@H](F)c1cccs1

conformer	shape	ΔE (kcal/mol)
1	C1-C2-C4-C5 -160°; C2-C4-C5-F6 -168°; C4-C5-C7-C8 -99°	0.00
2	C1-C2-C4-C5 117°; C2-C4-C5-F6 -62°; C4-C5-C7-C8 -125°	0.25
3	C1-C2-C4-C5 -125°; C2-C4-C5-F6 -172°; C4-C5-C7-C8 86°	1.14
4	C1-C2-C4-C5 -51°; C2-C4-C5-F6 71°; C4-C5-C7-C8 -21°	1.15
5	C1-C2-C4-C5 -38°; C2-C4-C5-F6 -56°; C4-C5-C7-C8 -130°	1.32